**Calculated bonds broken and formed (gas phase, 298.15 K, bond dissociation enthalpies in kJ/mol, machine-learned potential, ±2 kJ/mol)**

CC(=O)CCCC(Br)B(O)O + hydrogen bromide, Br -> bromine, BrBr + CC(=O)CCCCB(O)O
Broken: Br-C in CC(=O)CCCC(Br)B(O)O 264.0, Br-H in hydrogen bromide, Br 364.7
Formed: Br-Br in bromine, BrBr 192.5, C-H in CC(=O)CCCCB(O)O 392.0
ΔH = 628.7 - 584.5 = 44.2 kJ/mol

Oc1ccoc1 + hydrogen chloride, Cl -> Oc1ccoc1Cl + hydrogen, [H][H]
Broken: C-H in Oc1ccoc1 505.7, Cl-H in hydrogen chloride, Cl 431.1
Formed: C-Cl in Oc1ccoc1Cl 431.2, H-H in hydrogen, [H][H] 435.4
ΔH = 936.8 - 866.6 = 70.2 kJ/mol

NC(Br)C(=O)NCCl + ammonia, N -> NC(N)Br + O=CNCCl
Broken: C-C in NC(Br)C(=O)NCCl 355.6, N-H in ammonia, N 448.6
Formed: C-N in NC(N)Br 372.1, C-H in O=CNCCl 394.3
ΔH = 804.2 - 766.4 = 37.8 kJ/mol

COCCCCCCc1ccccc1 + hydrogen peroxide, OO -> (2-hydroxyethyl)benzene, OCCc1ccccc1 + COCCCCO
Broken: C-C in COCCCCCCc1ccccc1 371.6, O-O in hydrogen peroxide, OO 209.5
Formed: C-O in (2-hydroxyethyl)benzene, OCCc1ccccc1 400.5, C-O in COCCCCO 401.9
ΔH = 581.1 - 802.4 = -221.3 kJ/mol